Computed conformers (gas phase, atoms numbered as in the SMILES, hydrogens last, from a machine-learned potential, ±0.1 kcal/mol)

**C#C[C@H]1CCN(CC)C(=O)C1**

conformer: shape, ΔE (kcal/mol)
1: C5-N6-C7-C8 82°, 0.00
2: C5-N6-C7-C8 -82°, 0.17
3: C5-N6-C7-C8 -93°, 0.17
4: C5-N6-C7-C8 74°, 3.03

**CN[C@H]1[C@H]([Si](C)(C)C)N[C@]2(CO)CCNC[C@@]12N**

1: C1-N2-C3-C4 74°; C3-C4-Si5-C6 62°; N9-C10-C11-O12 37°; C10-C11-O12-H37 64°; C16-C17-N18-H45 -157°; N9 on C10 equatorial; C11 on C10 axial; N18 on C17 axial; C3 on C17 equatorial; hydrogen bond O12-H···N2 1.82 Å; hydrogen bond N18-H···N15 2.19 Å, 0.00
2: C1-N2-C3-C4 157°; C3-C4-Si5-C6 -61°; N9-C10-C11-O12 132°; C10-C11-O12-H37 -64°; C16-C17-N18-H45 -156°; N9 on C10 equatorial; C11 on C10 axial; N18 on C17 axial; C3 on C17 equatorial; hydrogen bond O12-H···N2 1.88 Å; hydrogen bond N18-H···N15 2.22 Å, 1.16
3: C1-N2-C3-C4 151°; C3-C4-Si5-C6 179°; N9-C10-C11-O12 -157°; C10-C11-O12-H37 -42°; C16-C17-N18-H45 71°; hydrogen bond O12-H···N15 1.80 Å, 4.33
4: C1-N2-C3-C4 62°; C3-C4-Si5-C6 -58°; N9-C10-C11-O12 158°; C10-C11-O12-H37 169°; C16-C17-N18-H45 -31°; N9 on C10 equatorial; C11 on C10 axial; N18 on C17 axial; C3 on C17 equatorial; hydrogen bond N18-H···N15 2.20 Å, 4.77

**CN[C@H]1[C@H]([Si](C)(C)C)N[C@@]2(CO)CCNC[C@@]12N**

1: C1-N2-C3-C4 169°; C3-C4-Si5-C6 -175°; N9-C10-C11-O12 -56°; C10-C11-O12-H37 -63°; C16-C17-N18-H45 74°; hydrogen bond N9-H···O12 2.26 Å; hydrogen bond O12-H···N18 1.96 Å, 0.00
2: C1-N2-C3-C4 170°; C3-C4-Si5-C6 -155°; N9-C10-C11-O12 -49°; C10-C11-O12-H37 42°; C16-C17-N18-H45 -172°; hydrogen bond O12-H···N9 2.12 Å; hydrogen bond N18-H···O12 2.12 Å, 0.73
3: C1-N2-C3-C4 -34°; C3-C4-Si5-C6 64°; N9-C10-C11-O12 -58°; C10-C11-O12-H37 -64°; C16-C17-N18-H45 -39°; hydrogen bond N9-H···O12 2.28 Å; hydrogen bond O12-H···N18 1.96 Å, 1.10
4: C1-N2-C3-C4 175°; C3-C4-Si5-C6 61°; N9-C10-C11-O12 172°; C10-C11-O12-H37 43°; C16-C17-N18-H45 143°; N9 on C10 axial; C11 on C10 equatorial; N18 on C17 axial; C3 on C17 equatorial; hydrogen bond O12-H···N18 2.00 Å, 2.41
5: C1-N2-C3-C4 176°; C3-C4-Si5-C6 -59°; N9-C10-C11-O12 54°; C10-C11-O12-H37 178°; C16-C17-N18-H45 55°; N9 on C10 axial; C11 on C10 equatorial; N18 on C17 axial; C3 on C17 equatorial, 2.50